## Electron affinities of radicals (computed, isolated molecules, 298.15 K, from a machine-learned potential, ±2 kJ/mol)

radical: anion; electron affinity (kJ/mol)
CO[CH]S(=O)(=O)NCC(N)=O: CO[CH-]S(=O)(=O)NCC(N)=O; 212.5
COCS(=O)(=O)[N]CC(N)=O: COCS(=O)(=O)[N-]CC(N)=O; 345.4
COCS(=O)(=O)N[CH]C(N)=O: COCS(=O)(=O)N[CH-]C(N)=O; 193.3
COCS(=O)(=O)NCC([NH])=O: COCS(=O)(=O)NCC([NH-])=O; 357.6
CO[CH]S(=O)(=O)NCC=O: CO[CH-]S(=O)(=O)NCC=O; 188.4
COCS(=O)(=O)[N]CC=O: COCS(=O)(=O)[N-]CC=O; 343.9
COCS(=O)(=O)N[CH]C=O: COCS(=O)(=O)N[CH-]C=O; 223.3
CO[CH]S(=O)(=O)NCCN: CO[CH-]S(=O)(=O)NCCN; 178.9
COCS(=O)(=O)[N]CCN: COCS(=O)(=O)[N-]CCN; 313.4
CO[CH]S(=O)(=O)NCCO: CO[CH-]S(=O)(=O)NCCO; 196.7
COCS(=O)(=O)[N]CCO: COCS(=O)(=O)[N-]CCO; 326.1
CO[CH]S(=O)(=O)NCCl: CO[CH-]S(=O)(=O)NCCl; 190.3
COCS(=O)(=O)[N]CCl: COCS(=O)(=O)[N-]CCl; 356.3
CO[CH]S(=O)(=O)NCN: CO[CH-]S(=O)(=O)NCN; 172.3
COCS(=O)(=O)[N]CN: COCS(=O)(=O)[N-]CN; 312.0